**Effects of one substituent (calculated, gas phase, 298.15 K, ±1.9 kJ/mol)**

**Bond dissociation enthalpy**

substituent: molecule | product | bond dissociation enthalpy (kJ/mol)
dimethylamino: CN(C)c1cscc1N | CN(C)c1cs[c]c1N + [H] | 493.4
aminomethyl: NCc1cscc1N | NCc1cs[c]c1N + [H] | 494.8
cyano: N#Cc1cscc1N | N#Cc1cs[c]c1N + [H] | 494.8
amino: Nc1cscc1N | Nc1[c]scc1N + [H] | 494.9
methoxy: COc1cscc1N | COc1cs[c]c1N + [H] | 495.4
fluoro: Nc1cscc1F | Nc1[c]scc1F + [H] | 496.5
methoxycarbonyl: COC(=O)c1cscc1N | COC(=O)c1cs[c]c1N + [H] | 498.2
carboxy: Nc1cscc1C(=O)O | Nc1[c]scc1C(=O)O + [H] | 498.6

**Proton affinity**

substituent: molecule | product | proton affinity (kJ/mol)
fluoro: OOCF | [OH2+]OCF | 670.4
methyl: CCOO | CCO[OH2+] | 721.1
cyanomethyl: N#CCCOO | N#CCCO[OH2+] | 728.3
vinyl: C=CCOO | C=CCO[OH2+] | 734.8
propynyl: CC#CCOO | CC#CCO[OH2+] | 740.0
isopropenyl: C=C(C)COO | C=C(C)CO[OH2+] | 746.7
2-furyl: OOCc1ccco1 | [OH2+]OCc1ccco1 | 757.8
propargyl: C#CCCOO | C#CCCO[OH2+] | 759.4